## Bond dissociation enthalpies (computed, isolated molecules, 298.15 K, ±1.8 kJ/mol)

### CCC(=O)NCCl

{"bond": "C-C", "radicals_formed": "[CH3] (methyl radical) + [CH2]C(=O)NCCl", "bond_dissociation_enthalpy_kj_per_mol": 368.0}
{"bond": "C-C", "radicals_formed": "[CH2]C (ethyl radical) + O=[C]NCCl", "bond_dissociation_enthalpy_kj_per_mol": 370.8}
{"bond": "C-N", "radicals_formed": "CC[C]=O + [NH]CCl", "bond_dissociation_enthalpy_kj_per_mol": 399.8}
{"bond": "C-N", "radicals_formed": "CCC([NH])=O + [CH2]Cl", "bond_dissociation_enthalpy_kj_per_mol": 394.1}
{"bond": "C-Cl", "radicals_formed": "[CH2]NC(=O)CC + [Cl] (chlorine atom)", "bond_dissociation_enthalpy_kj_per_mol": 327.7}
{"bond": "C-H", "radicals_formed": "[CH2]CC(=O)NCCl + [H] (hydrogen atom)", "bond_dissociation_enthalpy_kj_per_mol": 424.8}
{"bond": "C-H", "radicals_formed": "C[CH]C(=O)NCCl + [H] (hydrogen atom)", "bond_dissociation_enthalpy_kj_per_mol": 389.1}
{"bond": "N-H", "radicals_formed": "CCC(=O)[N]CCl + [H] (hydrogen atom)", "bond_dissociation_enthalpy_kj_per_mol": 455.1}
{"bond": "C-H", "radicals_formed": "CCC(=O)N[CH]Cl + [H] (hydrogen atom)", "bond_dissociation_enthalpy_kj_per_mol": 396.4}

### NCc1nnc(N)o1

{"bond": "C-N", "radicals_formed": "[NH2] (amino radical) + [CH2]c1nnc(N)o1", "bond_dissociation_enthalpy_kj_per_mol": 306.7}
{"bond": "C-C", "radicals_formed": "[CH2]N + Nc1nn[c]o1", "bond_dissociation_enthalpy_kj_per_mol": 448.4}
{"bond": "C-N", "radicals_formed": "NCc1nn[c]o1 + [NH2] (amino radical)", "bond_dissociation_enthalpy_kj_per_mol": 485.8}
{"bond": "N-H", "radicals_formed": "[NH]Cc1nnc(N)o1 + [H] (hydrogen atom)", "bond_dissociation_enthalpy_kj_per_mol": 424.2}
{"bond": "C-H", "radicals_formed": "N[CH]c1nnc(N)o1 + [H] (hydrogen atom)", "bond_dissociation_enthalpy_kj_per_mol": 334.5}
{"bond": "N-H", "radicals_formed": "[NH]c1nnc(CN)o1 + [H] (hydrogen atom)", "bond_dissociation_enthalpy_kj_per_mol": 381.4}

### CC(Cl)C1CO1

{"bond": "C-C", "radicals_formed": "[CH3] (methyl radical) + Cl[CH]C1CO1", "bond_dissociation_enthalpy_kj_per_mol": 369.2}
{"bond": "C-Cl", "radicals_formed": "C[CH]C1CO1 + [Cl] (chlorine atom)", "bond_dissociation_enthalpy_kj_per_mol": 344.4}
{"bond": "C-C", "radicals_formed": "C[CH]Cl + [CH]1CO1", "bond_dissociation_enthalpy_kj_per_mol": 393.9}
{"bond": "C-H", "radicals_formed": "[CH2]C(Cl)C1CO1 + [H] (hydrogen atom)", "bond_dissociation_enthalpy_kj_per_mol": 428.3}
{"bond": "C-H", "radicals_formed": "C[C](Cl)C1CO1 + [H] (hydrogen atom)", "bond_dissociation_enthalpy_kj_per_mol": 398.4}
{"bond": "C-H", "radicals_formed": "CC(Cl)[C]1CO1 + [H] (hydrogen atom)", "bond_dissociation_enthalpy_kj_per_mol": 427.8}
{"bond": "C-H", "radicals_formed": "CC(Cl)C1[CH]O1 + [H] (hydrogen atom)", "bond_dissociation_enthalpy_kj_per_mol": 436.8}

### C=NOC(=O)CC(=C)C

{"bond": "N-O", "radicals_formed": "C=[N] + C=C(C)CC([O])=O", "bond_dissociation_enthalpy_kj_per_mol": 206.0}
{"bond": "C-O", "radicals_formed": "C=N[O] + C=C(C)C[C]=O", "bond_dissociation_enthalpy_kj_per_mol": 298.3}
{"bond": "C-C", "radicals_formed": "C=NO[C]=O + [CH2]C(=C)C", "bond_dissociation_enthalpy_kj_per_mol": 324.7}
{"bond": "C-C", "radicals_formed": "[CH2]C(=O)ON=C + C=[C]C", "bond_dissociation_enthalpy_kj_per_mol": 394.9}
{"bond": "C-C", "radicals_formed": "C=[C]CC(=O)ON=C + [CH3] (methyl radical)", "bond_dissociation_enthalpy_kj_per_mol": 422.1}
{"bond": "C-H", "radicals_formed": "[CH]=NOC(=O)CC(=C)C + [H] (hydrogen atom)", "bond_dissociation_enthalpy_kj_per_mol": 437.5}
{"bond": "C-H", "radicals_formed": "C=NOC(=O)[CH]C(=C)C + [H] (hydrogen atom)", "bond_dissociation_enthalpy_kj_per_mol": 348.5}
{"bond": "C-H", "radicals_formed": "[CH]=C(C)CC(=O)ON=C + [H] (hydrogen atom)", "bond_dissociation_enthalpy_kj_per_mol": 469.6}
{"bond": "C-H", "radicals_formed": "[CH2]C(=C)CC(=O)ON=C + [H] (hydrogen atom)", "bond_dissociation_enthalpy_kj_per_mol": 372.9}

### CN(C)NC(N)=S

{"bond": "C-N", "radicals_formed": "[CH3] (methyl radical) + C[N]NC(N)=S", "bond_dissociation_enthalpy_kj_per_mol": 266.4}
{"bond": "N-N", "radicals_formed": "C[N]C + [NH]C(N)=S", "bond_dissociation_enthalpy_kj_per_mol": 249.3}
{"bond": "C-N", "radicals_formed": "CN(C)[NH] + N[C]=S", "bond_dissociation_enthalpy_kj_per_mol": 314.5}
{"bond": "C-N", "radicals_formed": "CN(C)N[C]=S + [NH2] (amino radical)", "bond_dissociation_enthalpy_kj_per_mol": 398.6}
{"bond": "C-H", "radicals_formed": "[CH2]N(C)NC(N)=S + [H] (hydrogen atom)", "bond_dissociation_enthalpy_kj_per_mol": 400.0}
{"bond": "N-H", "radicals_formed": "CN(C)[N]C(N)=S + [H] (hydrogen atom)", "bond_dissociation_enthalpy_kj_per_mol": 352.9}
{"bond": "N-H", "radicals_formed": "CN(C)NC([NH])=S + [H] (hydrogen atom)", "bond_dissociation_enthalpy_kj_per_mol": 412.3}

### C=C(C)CF

{"bond": "C-C", "radicals_formed": "C=[C]CF + [CH3] (methyl radical)", "bond_dissociation_enthalpy_kj_per_mol": 423.4}
{"bond": "C-C", "radicals_formed": "C=[C]C + [CH2]F", "bond_dissociation_enthalpy_kj_per_mol": 418.0}
{"bond": "C-F", "radicals_formed": "[CH2]C(=C)C + [F] (fluorine atom)", "bond_dissociation_enthalpy_kj_per_mol": 413.8}
{"bond": "C-H", "radicals_formed": "[CH]=C(C)CF + [H] (hydrogen atom)", "bond_dissociation_enthalpy_kj_per_mol": 470.1}
{"bond": "C-H", "radicals_formed": "[CH2]C(=C)CF + [H] (hydrogen atom)", "bond_dissociation_enthalpy_kj_per_mol": 373.4}
{"bond": "C-H", "radicals_formed": "C=C(C)[CH]F + [H] (hydrogen atom)", "bond_dissociation_enthalpy_kj_per_mol": 359.7}